A distorted molecule, calculated positions (Å), displacements from the relaxed shape (Å), forces (eV/Å, ±0.009) and work on the way back, half of force times distance (eV). Atoms in the order of the SMILES, hydrogens last

**C=C(C)CSCC(=O)O**

19
positions, displacements, forces, work
C 1.69 -0.15 -1.05 0.00 0.00 0.00 -0.03 0.04 0.00 0.00
C 1.38 0.55 0.05 0.00 0.00 0.00 -0.04 -0.07 0.09 0.00
C 2.27 0.64 1.24 0.00 0.00 0.00 0.00 0.01 0.00 0.00
C 0.06 1.26 0.13 0.00 0.00 0.00 0.28 0.67 0.20 0.00
S -1.07 0.61 1.38 0.03 0.15 0.09 -0.52 -2.59 -1.50 0.27
C -1.37 -1.10 0.41 0.00 0.00 0.00 -0.07 1.09 1.02 0.00
C -2.22 -0.85 -0.81 0.00 0.00 0.00 0.11 0.35 0.22 0.00
O -1.79 -0.51 -1.89 0.00 0.00 0.00 0.00 -0.05 0.00 0.00
O -3.53 -1.01 -0.56 0.00 0.00 0.00 -0.02 -0.01 0.01 0.00
H 2.63 -0.67 -1.13 0.00 0.00 0.00 0.02 0.01 0.00 0.00
H 1.01 -0.20 -1.89 0.00 0.00 0.00 -0.01 -0.01 0.00 0.00
H 1.76 0.28 2.13 0.00 0.00 0.00 0.00 0.00 0.01 0.00
H 2.55 1.68 1.43 0.00 0.00 0.00 0.00 -0.01 -0.01 0.00
H 3.18 0.06 1.10 0.00 0.00 0.00 0.01 0.00 -0.01 0.00
H -0.42 1.34 -0.84 0.00 0.00 0.00 -0.12 -0.07 0.09 0.00
H 0.18 2.26 0.55 0.00 0.00 0.00 0.31 0.24 -0.32 0.00
H -0.42 -1.52 0.10 0.00 0.00 0.00 0.07 0.32 0.15 0.00
H -1.88 -1.76 1.10 0.00 0.00 0.00 0.00 0.11 0.07 0.00
H -3.99 -0.77 -1.37 0.00 0.00 0.00 0.00 -0.02 -0.01 0.00

Sum of the work: 0.27 eV. Energy above the relaxed shape: 0.31 eV